## Tautomeric equilibria, calculated (isolated molecules, 298.15 K, ±1.5 kJ/mol)

tautomer A: tautomer B; ΔH (A to B) (kJ/mol); ΔG (A to B) (kJ/mol)
- CCCNC(O)C=N: CCCNC(=O)CN; -100; -101
- CCCN=C(O)CN: CCCNC(=O)CN; -57; -58
- CCCNC(O)=CN: CCCNC(=O)CN; -111; -111